Proton affinities (calculated, gas phase, 298.15 K, from a machine-learned potential, ±0.5 kcal/mol):

**N#CCNc1cccc(F)c1**

{"ion_formed": "N#CC[NH2+]c1cccc(F)c1", "atom": "N", "proton_affinity_kcal_per_mol": 200.7}
{"ion_formed": "[NH+]#CCNc1cccc(F)c1", "atom": "N", "proton_affinity_kcal_per_mol": 187.8}

**N#Cc1cccc(NCBr)c1**

{"ion_formed": "N#Cc1cccc([NH2+]CBr)c1", "atom": "N", "proton_affinity_kcal_per_mol": 198.2}
{"ion_formed": "[NH+]#Cc1cccc(NCBr)c1", "atom": "N", "proton_affinity_kcal_per_mol": 196.5}

**N#Cc1cccc(NCC(F)(F)F)c1**

{"ion_formed": "N#Cc1cccc([NH2+]CC(F)(F)F)c1", "atom": "N", "proton_affinity_kcal_per_mol": 199.4}
{"ion_formed": "[NH+]#Cc1cccc(NCC(F)(F)F)c1", "atom": "N", "proton_affinity_kcal_per_mol": 197.1}